Computed isomers (gas phase, 298.15 K)

C9H15NO2 (±0.9 kJ/mol):

isomer,ΔH relative to the lowest isomer listed (kJ/mol)
C1C[C@H]2[C@H]3CCOC[C@H]3O[C@H]2N1,5
C1C[C@H]2[C@@H]3CCOC[C@H]3O[C@H]2N1,3
C1C[C@H]2[C@H]3CCOC[C@@H]3O[C@H]2N1,0
C1C[C@H]2[C@H]3CCOC[C@H]3O[C@@H]2N1,62

C6H14N2O2S (±0.9 kJ/mol):

isomer,ΔH relative to the lowest isomer listed (kJ/mol)
N[C@H]1N[C@@H](SCCO)CCO1,0
N[C@H]1N[C@H](SCCO)CCO1,0

C13H17O2P (±1.1 kJ/mol):

isomer,ΔH relative to the lowest isomer listed (kJ/mol)
Cc1ccc([C@H]2C(=O)OC[C@H]2P(C)C)cc1,9
Cc1ccc([C@H]2C(=O)OC[C@@H]2P(C)C)cc1,0

C10H14O2 (±0.9 kJ/mol):

isomer,ΔH relative to the lowest isomer listed (kJ/mol)
C=C[C@H](C#CC)OC/C=C\CO,1
C=C[C@H](C#CC)OC/C=C/CO,0

C5H8O4 (±0.8 kJ/mol):

isomer,ΔH relative to the lowest isomer listed (kJ/mol)
CC(=O)O[C@H](O)/C=C\O,0
CC(=O)O[C@H](O)/C=C/O,12

C7H15OP (±0.8 kJ/mol):

isomer,ΔH relative to the lowest isomer listed (kJ/mol)
CC/C=C(\O)CP(C)C,0
CC/C=C(/O)CP(C)C,6

C15H18BrFN4O2 (±4 kJ/mol):

isomer,ΔH relative to the lowest isomer listed (kJ/mol)
C[C@H](COc1nn(C(=O)CBr)nc1F)CN(C)c1ccccc1,0
CCO[C@H]1CNc2c(C[C@@H](F)c3cnncn3)coc2C[C@@H]1Br,34

C13H18N2O2 (±1.1 kJ/mol):

isomer,ΔH relative to the lowest isomer listed (kJ/mol)
CO/C(CCc1ccccc1)=N\CNC(C)=O,25
CO/C(CCc1ccccc1)=N/CNC(C)=O,0